Calculated conformers (gas phase, atoms numbered as in the SMILES, hydrogens last, machine-learned potential, ±0.1 kcal/mol):

**COC(=O)c1ccc2cc(OC(C)=O)oc2c1**

conformer: shape, ΔE (kcal/mol)
1: C1-O2-C3-O4 0°; O2-C3-C5-C6 -180°; C9-C10-O11-C12 1°; C10-O11-C12-C13 180°, 0.00
2: C1-O2-C3-O4 0°; O2-C3-C5-C6 0°; C9-C10-O11-C12 1°; C10-O11-C12-C13 179°, 0.02
3: C1-O2-C3-O4 0°; O2-C3-C5-C6 1°; C9-C10-O11-C12 -4°; C10-O11-C12-C13 179°, 0.08
4: C1-O2-C3-O4 0°; O2-C3-C5-C6 0°; C9-C10-O11-C12 -105°; C10-O11-C12-C13 -177°, 0.86

**C=C(C)CC(=O)O[C@H](C)CC1CC1**

1: C1-C2-C4-C5 -108°; C2-C4-C5-O6 -86°; C4-C5-O7-C8 -174°; C5-O7-C8-C9 -86°; O7-C8-C10-C11 -62°, 0.00
2: C1-C2-C4-C5 -106°; C2-C4-C5-O6 -81°; C4-C5-O7-C8 -175°; C5-O7-C8-C9 -156°; O7-C8-C10-C11 -172°, 0.34
3: C1-C2-C4-C5 -115°; C2-C4-C5-O6 4°; C4-C5-O7-C8 -179°; C5-O7-C8-C9 -82°; O7-C8-C10-C11 -65°, 0.39
4: C1-C2-C4-C5 89°; C2-C4-C5-O6 -119°; C4-C5-O7-C8 -175°; C5-O7-C8-C9 -88°; O7-C8-C10-C11 -63°, 0.62
5: C1-C2-C4-C5 -115°; C2-C4-C5-O6 5°; C4-C5-O7-C8 -178°; C5-O7-C8-C9 -86°; O7-C8-C10-C11 -67°, 0.75

**C[S@](=O)Cc1ccc(C(F)(F)F)cc1**

1: C1-S2-C4-C5 54°; S2-C4-C5-C6 -109°; C7-C8-C9-F10 32°, 0.00
2: C1-S2-C4-C5 54°; S2-C4-C5-C6 -109°; C7-C8-C9-F10 -35°, 0.01
3: C1-S2-C4-C5 -68°; S2-C4-C5-C6 -70°; C7-C8-C9-F10 -89°, 0.67
4: C1-S2-C4-C5 -180°; S2-C4-C5-C6 -73°; C7-C8-C9-F10 -149°, 0.84

**CC(C)CNC(=O)C[N+](=O)[O-]**

1: C1-C2-C4-N5 -62°; C2-C4-N5-C6 -84°; C4-N5-C6-O7 -4°; N5-C6-C8-N9 -38°; C6-C8-N9-O10 -113°; hydrogen bond N5-H···O11 2.07 Å, 0.00
2: C1-C2-C4-N5 -61°; C2-C4-N5-C6 -82°; C4-N5-C6-O7 -2°; N5-C6-C8-N9 26°; C6-C8-N9-O10 114°; hydrogen bond N5-H···O11 2.07 Å, 0.01
3: C1-C2-C4-N5 -62°; C2-C4-N5-C6 -102°; C4-N5-C6-O7 -3°; N5-C6-C8-N9 -38°; C6-C8-N9-O10 70°; hydrogen bond N5-H···O10 2.07 Å, 0.20

**C#CCCSSC[SiH3]**

1: C2-C3-C4-S5 -180°; C3-C4-S5-S6 68°; C4-S5-S6-C7 85°; S5-S6-C7-Si8 177°, 0.00
2: C2-C3-C4-S5 -59°; C3-C4-S5-S6 -59°; C4-S5-S6-C7 94°; S5-S6-C7-Si8 68°, 0.22
3: C2-C3-C4-S5 -60°; C3-C4-S5-S6 -58°; C4-S5-S6-C7 95°; S5-S6-C7-Si8 -180°, 0.23
4: C2-C3-C4-S5 179°; C3-C4-S5-S6 -68°; C4-S5-S6-C7 -86°; S5-S6-C7-Si8 -74°, 0.38
5: C2-C3-C4-S5 176°; C3-C4-S5-S6 64°; C4-S5-S6-C7 -95°; S5-S6-C7-Si8 -178°, 0.52

18
C#CCCSSC[SiH3] conformer 1, 0.00 kcal/mol
C -1.1050 3.2351 -2.5762
C -0.7157 2.1055 -2.4173
C -0.2905 0.7261 -2.1907
C -1.2646 -0.0053 -1.2720
S -0.7783 -1.7207 -0.9500
S 0.9192 -1.5053 0.1500
C 0.3053 -1.3032 1.8379
Si 1.7528 -1.1668 3.0320
H -1.4367 4.2324 -2.7240
H 0.7017 0.7173 -1.7377
H -0.2186 0.1966 -3.1408
H -2.2504 -0.0779 -1.7330
H -1.3765 0.5229 -0.3264
H -0.3098 -2.1641 2.0990
H -0.3060 -0.4023 1.9045
H 2.5796 -2.3844 2.9572
H 2.5772 0.0065 2.6900
H 1.2164 -1.0124 4.3974

18
C#CCCSSC[SiH3] conformer 2, 0.22 kcal/mol
C 2.0139 1.3382 1.0429
C 0.8480 1.2395 1.3325
C -0.5640 1.0984 1.6772
C -0.9389 -0.3101 2.1257
S -0.6192 -1.6133 0.9038
S -1.7283 -1.0240 -0.6921
C -0.5566 -0.0675 -1.7119
Si 0.7777 -1.1457 -2.4714
H 3.0415 1.4265 0.7912
H -0.8130 1.7976 2.4774
H -1.1814 1.3710 0.8190
H -0.3447 -0.6108 2.9901
H -1.9914 -0.3402 2.4007
H -1.1771 0.3604 -2.5038
H -0.1404 0.7549 -1.1324
H 1.7391 -0.2911 -3.2002
H 0.1443 -2.0814 -3.4197
H 1.4906 -1.9023 -1.4291

18
C#CCCSSC[SiH3] conformer 3, 0.23 kcal/mol
C 1.6086 1.0908 2.2645
C 0.9730 1.4929 1.3231
C 0.1907 1.9759 0.1889
C -1.3099 2.0158 0.4572
S -2.0605 0.4166 0.8712
S -1.6258 -0.7279 -0.7534
C -0.1094 -1.5974 -0.2853
Si 0.4468 -2.7101 -1.6949
H 2.1691 0.7394 3.0946
H 0.5231 2.9815 -0.0755
H 0.3762 1.3454 -0.6830
H -1.8254 2.4260 -0.4090
H -1.5323 2.6420 1.3224
H 0.6795 -0.8842 -0.0466
H -0.3040 -2.1981 0.6031
H 1.6689 -3.4192 -1.2708
H 0.7388 -1.8996 -2.8920
H -0.6073 -3.6899 -2.0144

18
C#CCCSSC[SiH3] conformer 4, 0.38 kcal/mol
C 3.9424 -1.9259 -0.7378
C 3.2120 -0.9692 -0.6740
C 2.2914 0.1637 -0.6121
C 0.9053 -0.2195 -1.1205
S -0.2768 1.1533 -1.0424
S -0.5115 1.4089 0.9585
C -1.8180 0.2059 1.3710
Si -3.5029 0.7917 0.7878
H 4.5959 -2.7608 -0.7871
H 2.6801 0.9923 -1.2042
H 2.2096 0.5125 0.4182
H 0.5085 -1.0675 -0.5645
H 0.9413 -0.4969 -2.1748
H -1.8022 0.1387 2.4616
H -1.5389 -0.7730 0.9825
H -3.8539 2.0084 1.5429
H -3.4678 1.0913 -0.6533
H -4.5146 -0.2539 1.0481

**C[S@](=O)[C@@H]1CCC=C1S**

1: C1-S2-C4-C5 -66°; C7-C8-S9-H19 -165°, 0.00
2: C1-S2-C4-C5 62°; C7-C8-S9-H19 -176°, 1.03
3: C1-S2-C4-C5 -154°; C7-C8-S9-H19 -127°, 2.20
4: C1-S2-C4-C5 175°; C7-C8-S9-H19 5°, 2.56
5: C1-S2-C4-C5 -64°; C7-C8-S9-H19 5°, 2.95

19
C[S@](=O)[C@@H]1CCC=C1S conformer 1, 0.00 kcal/mol
C -0.9995 2.4540 -0.0895
S -1.4265 0.8681 0.6367
O -1.5462 1.1205 2.0983
C 0.1869 0.0777 0.3426
C 0.4301 -0.0865 -1.1682
C 1.0512 -1.4839 -1.3423
C 0.6783 -2.1851 -0.0691
C 0.2297 -1.3375 0.8657
S -0.0904 -1.7670 2.5331
H -1.8497 3.1073 0.0886
H -0.8302 2.3449 -1.1585
H -0.1172 2.8424 0.4161
H 0.9167 0.7102 0.8568
H -0.5313 -0.0575 -1.6873
H 1.0497 0.7109 -1.5716
H 0.6756 -1.9883 -2.2322
H 2.1378 -1.4252 -1.4426
H 0.8296 -3.2426 0.0942
H -0.7946 -0.6624 2.8293

19
C[S@](=O)[C@@H]1CCC=C1S conformer 2, 1.03 kcal/mol
C 1.7767 -0.2189 1.0590
S 0.4476 -1.3962 1.3193
O 0.8814 -2.6660 0.6865
C -0.7887 -0.6703 0.1682
C -0.3232 -0.6556 -1.2950
C -0.0804 0.8266 -1.6504
C -0.7048 1.5800 -0.5098
C -1.0934 0.7649 0.4778
S -1.8182 1.2748 1.9908
H 1.4536 0.7758 1.3582
H 2.0754 -0.2462 0.0131
H 2.5985 -0.5541 1.6863
H -1.6473 -1.3250 0.3295
H -1.1161 -1.0652 -1.9173
H 0.5502 -1.2920 -1.4346
H -0.5306 1.0883 -2.6080
H 0.9835 1.0627 -1.7317
H -0.7975 2.6567 -0.4879
H -1.8667 0.0598 2.5460

19
C[S@](=O)[C@@H]1CCC=C1S conformer 3, 2.20 kcal/mol
C -1.1223 1.3735 2.1516
S 0.4748 1.1292 1.3622
O 0.7001 2.2835 0.4506
C 0.0273 -0.3118 0.3267
C 1.2786 -1.1479 0.0186
C 1.0171 -1.7486 -1.3716
C 0.0574 -0.7635 -1.9745
C -0.4874 0.0379 -1.0528
S -1.7678 1.1957 -1.3829
H -1.0339 2.2871 2.7345
H -1.3115 0.5291 2.8131
H -1.9049 1.4659 1.4030
H -0.7216 -0.8728 0.8936
H 1.4829 -1.8906 0.7866
H 2.1370 -0.4760 -0.0403
H 0.5553 -2.7370 -1.2994
H 1.9297 -1.8612 -1.9553
H -0.1952 -0.7295 -3.0243
H -1.1156 2.2371 -0.8394

19
C[S@](=O)[C@@H]1CCC=C1S conformer 4, 2.56 kcal/mol
C 2.5276 -0.6858 -0.6397
S 1.5592 -0.4264 0.8479
O 0.8519 -1.7000 1.1218
C 0.3094 0.7650 0.2140
C -0.6904 0.9810 1.3658
C -1.8276 -0.0196 1.0965
C -1.7232 -0.2406 -0.3866
C -0.5705 0.2273 -0.8799
S -0.0399 0.2834 -2.5529
H 2.8804 0.2718 -1.0215
H 3.3740 -1.3019 -0.3459
H 1.9203 -1.2038 -1.3770
H 0.8715 1.6622 -0.0530
H -0.2296 0.8524 2.3448
H -1.0722 1.9993 1.3007
H -2.7987 0.3812 1.3862
H -1.6695 -0.9539 1.6357
H -2.4923 -0.7190 -0.9760
H -1.1805 -0.1726 -3.0809